**Conformers, computed (gas phase, atoms numbered as in the SMILES, hydrogens last, from a machine-learned potential, ±0.1 kcal/mol)**

CC(=O)N(CN1CC[C@H]2[C@H](NN)N[C@H](F)SC[C@H]21)B(O)O

conformer: shape | ΔE (kcal/mol)
1: C1-C2-N4-C5 -5°; C2-N4-C5-N6 -76°; N4-C5-N6-C7 -61°; C9-C10-N11-N12 169°; C10-N11-N12-H34 -38°; hydrogen bond O20-H···O3 1.76 Å | 0.00
2: C1-C2-N4-C5 4°; C2-N4-C5-N6 74°; N4-C5-N6-C7 -174°; C9-C10-N11-N12 174°; C10-N11-N12-H34 -89°; hydrogen bond O20-H···O3 1.76 Å | 1.94
3: C1-C2-N4-C5 6°; C2-N4-C5-N6 -128°; N4-C5-N6-C7 -167°; C9-C10-N11-N12 76°; C10-N11-N12-H34 31°; hydrogen bond O20-H···N6 1.92 Å; hydrogen bond O21-H···O3 1.79 Å | 3.02
4: C1-C2-N4-C5 174°; C2-N4-C5-N6 -82°; N4-C5-N6-C7 -86°; C9-C10-N11-N12 169°; C10-N11-N12-H34 -37° | 9.32
5: C1-C2-N4-C5 173°; C2-N4-C5-N6 -80°; N4-C5-N6-C7 -88°; C9-C10-N11-N12 158°; C10-N11-N12-H34 88° | 10.06

CC(=O)N(CN1CC[C@H]2[C@H](NN)N[C@H](F)SC[C@@H]21)B(O)O

1: C1-C2-N4-C5 -10°; C2-N4-C5-N6 -95°; N4-C5-N6-C7 -56°; C9-C10-N11-N12 -177°; C10-N11-N12-H34 -144°; hydrogen bond O21-H···O3 1.75 Å | 0.00
2: C1-C2-N4-C5 4°; C2-N4-C5-N6 76°; N4-C5-N6-C7 69°; C9-C10-N11-N12 -54°; C10-N11-N12-H34 -76°; hydrogen bond O20-H···O3 1.76 Å | 2.94
3: C1-C2-N4-C5 -180°; C2-N4-C5-N6 -114°; N4-C5-N6-C7 69°; C9-C10-N11-N12 171°; C10-N11-N12-H34 -88°; hydrogen bond O21-H···N6 1.89 Å | 3.90
4: C1-C2-N4-C5 -179°; C2-N4-C5-N6 -88°; N4-C5-N6-C7 -58°; C9-C10-N11-N12 173°; C10-N11-N12-H34 -91° | 11.59